Bond dissociation enthalpy by substituent, computed (isolated molecules, 298.15 K, machine-learned potential, ±2 kJ/mol)

substituent: molecule | product | bond dissociation enthalpy (kJ/mol)
2-furyl: COS(=O)(=O)OCc1ccco1 | C[O] + O=[S](=O)OCc1ccco1 | 356.2
cyclopropyl: COS(=O)(=O)OCC1CC1 | C[O] + O=[S](=O)OCC1CC1 | 351.0
bromo: COS(=O)(=O)OCBr | C[O] + O=[S](=O)OCBr | 355.1
4-nitrophenyl: COS(=O)(=O)OCc1ccc([N+](=O)[O-])cc1 | C[O] + O=[N+]([O-])c1ccc(CO[S](=O)=O)cc1 | 356.6
formyl: COS(=O)(=O)OCC=O | C[O] + O=CCO[S](=O)=O | 350.5
trifluoromethoxy: COS(=O)(=O)OCOC(F)(F)F | C[O] + O=[S](=O)OCOC(F)(F)F | 351.9
dimethylamino: COS(=O)(=O)OCN(C)C | C[O] + CN(C)CO[S](=O)=O | 355.0
cyano: COS(=O)(=O)OCC#N | C[O] + N#CCO[S](=O)=O | 361.6